## Calculated reaction energies (gas phase, 298.15 K, ±0.019 to 0.04 eV)

reaction: type; heat of reaction (eV); Gibbs energy of reaction (eV)
- CSC(Br)CO ⇌ CSC(Br)C=O + [H][H] (hydrogen): loss of hydrogen from the alcohol; 0.922; 0.523
- CSC(Br)CO + ClCl (chlorine) ⇌ CSC(Cl)(Br)CO + Cl (hydrogen chloride): chlorination of a saturated carbon; -1.098; -1.066
- CCc1cc(Cl)c(O)c(C(=O)NC2CCCS2)c1 + O (water) ⇌ CCc1cc(Cl)c(O)c(C(=O)O)c1 + NC1CCCS1: hydrolysis of the C(=O)-N bond; 0.279; 0.192
- CCc1cc(Cl)c(O)c(C(=O)NC2CCCS2)c1 + OO (hydrogen peroxide) ⇌ CCc1cc(Cl)c(O)c(C(=O)NC2CCCS2=O)c1 + O (water): oxidation of the sulfur atom with hydrogen peroxide; -2.225; -2.160